**Heats of reaction (computed, gas phase, 298.15 K, machine-learned potential, ±4 kJ/mol)**

reaction,type,ΔH (kJ/mol)
CN=C(Cc1cccs1)OC + C = CCc1cccs1 + CN=COC,exchange of groups with methane,23
CN=C(Cc1cccs1)OC + O[N+](=O)[O-] = CN=C(Cc1ccc([N+](=O)[O-])s1)OC + O,nitration of the aromatic ring with nitric acid,-112
CN=C(Cc1cccs1)OC + ClCl = CN=C(Cc1ccc(Cl)s1)OC + Cl,chlorination of the aromatic ring,-107
CN=C(Cc1cccs1)OC + ClCl = CN=C(Cc1cccs1)OCCl + Cl,chlorination of a saturated carbon,-124
CN=C(Cc1ccncc1)OC + O[N+](=O)[O-] = CN=C(Cc1ccncc1[N+](=O)[O-])OC + O,nitration of the aromatic ring with nitric acid,-114
CN=C(Cc1ccncc1)OC + C = CCc1ccncc1 + CN=COC,exchange of groups with methane,23
CN=C(Cc1ccncc1)OC + ClCl = CN=C(Cc1ccncc1Cl)OC + Cl,chlorination of the aromatic ring,-120
CN=C(Cc1ccncc1)OC + C = CN=C(C)OC + Cc1ccncc1,exchange of groups with methane,6
COC(=O)CC(=NCc1ccc(C)cc1)OC + O[N+](=O)[O-] = COC(=O)CC(=NCc1ccc(C)cc1[N+](=O)[O-])OC + O,nitration of the aromatic ring with nitric acid,-125
COC(=O)CC(=NCc1ccc(C)cc1)OC + ClCl = COC(=O)CC(=NCc1ccc(C)cc1)OCCl + Cl,chlorination of a saturated carbon,-115
COC(=O)CC(=NCc1ccc(C)cc1)OC + ClCl = COC(CC(=O)OCCl)=NCc1ccc(C)cc1 + Cl,chlorination of a saturated carbon,-111
COC(=O)CC(=NCc1ccc(C)cc1)OC + C = CCC(=O)OC + COC=NCc1ccc(C)cc1,exchange of groups with methane,24
COC(=O)CC(=NCc1ccco1)OC + C = CN=C(CC(=O)OC)OC + Cc1ccco1,exchange of groups with methane,13
COC(=O)CC(=NCc1ccco1)OC + O = CO + COC(CC(=O)O)=NCc1ccco1,hydrolysis of the C(=O)-O bond,23
COC(=O)CC(=NCc1ccco1)OC + O[N+](=O)[O-] = COC(=O)CC(=NCc1ccc([N+](=O)[O-])o1)OC + O,nitration of the aromatic ring with nitric acid,-118
COC(=O)CC(=NCc1ccco1)OC + ClCl = COC(CC(=O)OCCl)=NCc1ccco1 + Cl,chlorination of a saturated carbon,-121